## Effects of one substituent (computed, isolated molecules, 298.15 K, ±0.5 kcal/mol)

### Bond dissociation enthalpy

substituent: molecule | product | bond dissociation enthalpy (kcal/mol)
benzyl: O=C(CF)C(=O)CCc1ccccc1 | O=[C]CF + O=[C]CCc1ccccc1 | 73.0
H: CC(=O)C(=O)CF | C[C]=O + O=[C]CF | 73.1
cyclobutyl: O=C(CF)C(=O)CC1CCC1 | O=[C]CF + O=[C]CC1CCC1 | 73.2
aminomethyl: NCCC(=O)C(=O)CF | NCC[C]=O + O=[C]CF | 73.6
methoxymethyl: COCCC(=O)C(=O)CF | COCC[C]=O + O=[C]CF | 73.8
4-aminophenyl: Nc1ccc(CC(=O)C(=O)CF)cc1 | Nc1ccc(C[C]=O)cc1 + O=[C]CF | 74.0

isopropenyl: C=C(C)N1CCCO1 | C=C(C)N1C[CH]CO1 + [H] | 99.0
cyanomethyl: N#CCN1CCCO1 | N#CCN1C[CH]CO1 + [H] | 99.0
carbamoyl: NC(=O)N1CCCO1 | NC(=O)N1C[CH]CO1 + [H] | 99.3
4-(trifluoromethyl)phenyl: FC(F)(F)c1ccc(N2CCCO2)cc1 | FC(F)(F)c1ccc(N2C[CH]CO2)cc1 + [H] | 99.4
4-methoxyphenyl: COc1ccc(N2CCCO2)cc1 | COc1ccc(N2C[CH]CO2)cc1 + [H] | 99.4
vinyl: C=CN1CCCO1 | C=CN1C[CH]CO1 + [H] | 99.4
methoxycarbonyl: COC(=O)N1CCCO1 | COC(=O)N1C[CH]CO1 + [H] | 99.4
4-pyridyl: c1cc(N2CCCO2)ccn1 | [CH]1CON(c2ccncc2)C1 + [H] | 99.4
propynyl: CC#CN1CCCO1 | CC#CN1C[CH]CO1 + [H] | 99.4
acetyl: CC(=O)N1CCCO1 | CC(=O)N1C[CH]CO1 + [H] | 99.5
methyl: CN1CCCO1 | CN1C[CH]CO1 + [H] | 99.5
phenoxy: c1ccc(ON2CCCO2)cc1 | [CH]1CON(Oc2ccccc2)C1 + [H] | 99.6

### Proton affinity

substituent: molecule | product | proton affinity (kcal/mol)
formyl: O=Cc1cncc(-c2ccccc2)c1 | O=Cc1c[nH+]cc(-c2ccccc2)c1 | 221.2
bromo: Brc1cncc(-c2ccccc2)c1 | Brc1c[nH+]cc(-c2ccccc2)c1 | 221.7
carboxy: O=C(O)c1cncc(-c2ccccc2)c1 | O=C(O)c1c[nH+]cc(-c2ccccc2)c1 | 222.4
carbamoyl: NC(=O)c1cncc(-c2ccccc2)c1 | NC(=O)c1c[nH+]cc(-c2ccccc2)c1 | 224.0
acetoxy: CC(=O)Oc1cncc(-c2ccccc2)c1 | CC(=O)Oc1c[nH+]cc(-c2ccccc2)c1 | 226.8
methylthio: CSc1cncc(-c2ccccc2)c1 | CSc1c[nH+]cc(-c2ccccc2)c1 | 228.6
ethyl: CCc1cncc(-c2ccccc2)c1 | CCc1c[nH+]cc(-c2ccccc2)c1 | 229.9
phenyl: c1ccc(-c2cncc(-c3ccccc3)c2)cc1 | c1ccc(-c2c[nH+]cc(-c3ccccc3)c2)cc1 | 229.9
isopropyl: CC(C)c1cncc(-c2ccccc2)c1 | CC(C)c1c[nH+]cc(-c2ccccc2)c1 | 230.6
amino: Nc1cncc(-c2ccccc2)c1 | Nc1c[nH+]cc(-c2ccccc2)c1 | 231.5
aminomethyl: NCc1cncc(-c2ccccc2)c1 | NCc1c[nH+]cc(-c2ccccc2)c1 | 231.8
dimethylamino: CN(C)c1cncc(-c2ccccc2)c1 | CN(C)c1c[nH+]cc(-c2ccccc2)c1 | 235.8